Dissociation curves (computed, gas phase, molecules kept rigid in the shapes that they have in contact, zero with the same shapes far apart, ±0.1 kcal/mol)

NC1=NNCC1 and CC(N)=O, N···H:

| distance (Å) | energy (kcal/mol) |
| --- | --- |
| 1.55 | -5.2 |
| 1.75 | -12.8 |
| 1.95 | -14.5 |
| 2.15 | -13.6 |
| 2.35 | -11.8 |
| 2.65 | -9.0 |
| 2.95 | -6.6 |
| 3.45 | -4.0 |
| 3.95 | -2.5 |
| 4.95 | -1.1 |
| 5.95 | -0.6 |
| 7.95 | -0.2 |

C[P@@H]C(N)=O and CCl, C···Cl:

| distance (Å) | energy (kcal/mol) |
| --- | --- |
| 3.10 | -2.5 |
| 3.30 | -4.5 |
| 3.50 | -5.0 |
| 3.70 | -4.7 |
| 3.90 | -4.2 |
| 4.20 | -3.3 |
| 4.50 | -2.6 |
| 5.00 | -1.6 |
| 5.50 | -1.1 |
| 6.50 | -0.5 |
| 7.50 | -0.3 |
| 9.50 | -0.1 |

C#N and NN, H···N:

| distance (Å) | energy (kcal/mol) |
| --- | --- |
| 1.68 | -2.9 |
| 1.88 | -5.8 |
| 2.08 | -6.4 |
| 2.28 | -6.1 |
| 2.48 | -5.4 |
| 2.78 | -4.2 |
| 3.08 | -3.2 |
| 3.58 | -2.1 |
| 4.08 | -1.4 |
| 5.08 | -0.7 |
| 6.08 | -0.4 |
| 8.08 | -0.2 |